Distorted molecules: calculated positions (Å) and forces (eV/Å, ±0.009); atoms in the order of the SMILES, hydrogens last

## COCCOC(=S)CCC(C)=O

Energy above the relaxed shape: 0.26 eV

{"atoms": ["C", "O", "C", "C", "O", "C", "S", "C", "C", "C", "C", "O", "H", "H", "H", "H", "H", "H", "H", "H", "H", "H", "H", "H", "H", "H"],
 "positions": [[-1.19, 0.86, -2.46], [-0.86, -0.35, -1.81], [-1.84, -0.7, -0.86], [-1.3, -1.92, -0.1], [-0.22, -1.43, 0.75], [-0.45, -0.85, 1.92], [-1.88, -0.78, 2.7], [0.83, -0.28, 2.48], [1.82, 0.12, 1.4], [1.24, 1.11, 0.4], [2.02, 1.3, -0.87], [0.2, 1.69, 0.62], [-0.43, 1.04, -3.21], [-1.2, 1.69, -1.75], [-2.16, 0.79, -2.95], [-2.05, 0.15, -0.2], [-2.78, -0.99, -1.36], [-2.11, -2.27, 0.59], [-0.92, -2.63, -0.71], [1.28, -1.03, 3.13], [0.56, 0.57, 3.1], [2.2, -0.74, 0.85], [2.7, 0.6, 1.85], [1.68, 2.2, -1.38], [3.09, 1.34, -0.68], [1.82, 0.44, -1.51]],
 "forces": [[0.01, -0.02, -0.05], [-0.04, 0.17, -0.11], [0.43, -0.94, -0.19], [-2.75, 4.19, 3.89], [0.31, -0.44, -0.48], [-0.22, -0.18, -0.24], [-0.04, -0.03, -0.03], [-0.03, 0.03, -0.05], [0.03, 0.01, -0.01], [-0.01, -0.02, 0.01], [0.02, -0.01, -0.01], [-0.01, 0.01, 0.0], [0.0, 0.01, 0.01], [0.0, 0.02, 0.02], [0.01, 0.0, 0.0], [0.09, -0.21, 0.17], [-0.04, 0.05, -0.05], [0.72, -0.09, -0.75], [1.51, -2.53, -2.14], [0.0, -0.02, 0.01], [0.0, 0.0, 0.0], [-0.01, 0.0, 0.01], [0.0, 0.0, 0.0], [0.0, 0.01, 0.0], [0.0, 0.0, 0.0], [0.0, 0.0, 0.0]]}

## COC(=O)/C=N/OC(=O)CC#N

Energy above the relaxed shape: 5.84 eV

{"atoms": ["C", "O", "C", "O", "C", "N", "O", "C", "O", "C", "C", "N", "H", "H", "H", "H", "H", "H"],
 "positions": [[0.15, 3.32, -0.32], [0.13, 1.92, -0.17], [0.35, 1.43, -1.53], [0.46, 2.08, -2.3], [0.54, -0.06, -1.44], [0.36, -0.74, -0.26], [0.6, -2.11, -0.67], [0.26, -2.84, 0.63], [0.41, -4.02, 0.4], [-0.15, -2.24, 1.81], [-1.54, -1.65, 1.5], [-2.57, -1.15, 1.38], [-0.06, 3.66, 0.72], [-0.9, 3.62, -0.81], [0.87, 3.9, -0.58], [0.75, -0.58, -2.24], [-0.22, -2.95, 2.39], [0.56, -1.37, 2.06]],
 "forces": [[-9.6, -1.52, 4.1], [1.29, -0.22, -2.01], [-2.54, -18.12, 24.47], [3.05, 17.7, -23.34], [-1.96, 0.69, 7.05], [1.13, 1.93, -5.73], [-1.4, 1.0, 4.81], [3.06, -4.39, -8.14], [-0.52, 1.17, 1.65], [-1.24, 10.29, -3.98], [1.58, -0.27, 1.1], [-0.14, -0.09, -0.15], [0.16, -0.17, -0.21], [2.59, -0.28, 0.45], [5.36, 2.54, -2.77], [1.03, -2.36, -3.9], [-0.7, -6.54, 6.56], [-1.14, -1.35, 0.05]]}